Enthalpies of isomers (calculated, isolated molecules, 298.15 K):

**C18H31N3S (±1.3 kJ/mol)**

| isomer | ΔH relative to the lowest isomer listed (kJ/mol) |
| --- | --- |
| CN(C/N=C/[C@@H]1C[C@@H]2CCCC[C@@]23CCCN[C@H]3C1)[C@@H]1CS1 | 0.0 |
| CN(C/N=C/[C@@H]1C[C@@H]2CCCC[C@@]23CCCN[C@@H]3C1)[C@H]1CS1 | 9.3 |
| CN(C/N=C/[C@@H]1C[C@@H]2CCCC[C@@]23CCCN[C@H]3C1)[C@H]1CS1 | 23.7 |
| CN(C/N=C/[C@@H]1C[C@@H]2CCCC[C@@]23CCCN[C@@H]3C1)[C@@H]1CS1 | 28.7 |

**C11H21NO2S (±1 kJ/mol)**

| isomer | ΔH relative to the lowest isomer listed (kJ/mol) |
| --- | --- |
| CS(=O)(=O)[C@@H]1CC[C@H]2CCCCC[C@@H]2N1 | 0.0 |
| CS(=O)(=O)[C@@H]1CC[C@@H]2CCCCC[C@@H]2N1 | 3.2 |
| CS(=O)(=O)[C@@H]1CC[C@@H]2CCCCC[C@H]2N1 | 7.7 |
| CS(=O)(=O)[C@@H]1CC[C@H]2CCCCC[C@H]2N1 | 7.7 |

**C8H10O5 (±1 kJ/mol)**

| isomer | ΔH relative to the lowest isomer listed (kJ/mol) |
| --- | --- |
| C=C[C@@H](O/C=C\CC(=O)O)C(=O)O | 0.0 |
| C=C[C@@H](O/C=C/CC(=O)O)C(=O)O | 1.8 |

**C3H8BBrO3S (±0.8 kJ/mol)**

| isomer | ΔH relative to the lowest isomer listed (kJ/mol) |
| --- | --- |
| C[S@@](=O)C[C@H](Br)B(O)O | 0.0 |
| C[S@@](=O)C[C@@H](Br)B(O)O | 2.1 |

**C7H7NO2 (±0.8 kJ/mol)**

| isomer | ΔH relative to the lowest isomer listed (kJ/mol) |
| --- | --- |
| C#CCC(=C)/C=C/[N+](=O)[O-] | 0.0 |
| C#CCC(=C)/C=C\[N+](=O)[O-] | 27.0 |

**C7H12O2S (±0.8 kJ/mol)**

| isomer | ΔH relative to the lowest isomer listed (kJ/mol) |
| --- | --- |
| CC(=O)C/C(C)=C\[S@@](C)=O | 0.0 |
| CC(=O)C/C(C)=C/[S@@](C)=O | 9.4 |

**C8H9NO3S (±2 kJ/mol)**

| isomer | ΔH relative to the lowest isomer listed (kJ/mol) |
| --- | --- |
| NC(=O)C[C@@H](C(=O)O)c1cccs1 | 0.0 |
| COC(=O)c1cscc1NC(C)=O | 28.2 |
| CC(=O)CN(C(=O)O)c1cccs1 | 68.1 |
| CS(=O)(=O)c1cccc(C(N)=O)c1 | 69.4 |
| N=C(CC(=O)O)OCc1cccs1 | 97.6 |
| CSc1cc(NC(C)=O)c(C=O)o1 | 124.0 |
| COc1ccc(N(S)C(=O)O)cc1 | 132.2 |
| O=CCNS(=O)(=O)c1ccccc1 | 167.0 |
| O=C(O)CC/C(=N\O)c1cccs1 | 193.7 |
| O=C(Cc1cccs1)O/N=C/CO | 287.4 |
| COC(=O)[C@@H](Cc1cccs1)N=O | 333.0 |
| O=[N+]([O-])c1ccc(C[C@@H](O)S)cc1 | 352.4 |

**C13H14N4OS2 (±4 kJ/mol)**

| isomer | ΔH relative to the lowest isomer listed (kJ/mol) |
| --- | --- |
| C=C(C)c1ncnc(NC(C)=O)c1CSc1cscn1 | 0.0 |
| CNc1cc(Cc2nc(SC)no2)c2ncsc2c1C | 59.2 |